Conformers of CP(C)C[C@](C)(CF)N(O)[C@H]1CCN[C@H]2CCC[C@@H]12, computed (isolated molecules, atoms numbered as in the SMILES, hydrogens last, ±0.4 kJ/mol)

conformer: shape, energy above the lowest (kJ/mol)
1: C1-P2-C4-C5 -74°; P2-C4-C5-C6 -156°; C4-C5-C7-F8 51°; C4-C5-N9-O10 -58°; C5-N9-O10-H33 102°; N9 on C11 equatorial; C16 on C15 equatorial; C18 on C19 axial, 0.00
2: C1-P2-C4-C5 173°; P2-C4-C5-C6 -96°; C4-C5-C7-F8 164°; C4-C5-N9-O10 69°; C5-N9-O10-H33 -103°; N9 on C11 equatorial; C16 on C15 equatorial; C18 on C19 axial, 1.68
3: C1-P2-C4-C5 -86°; P2-C4-C5-C6 -46°; C4-C5-C7-F8 -46°; C4-C5-N9-O10 -170°; C5-N9-O10-H33 117°; N9 on C11 equatorial; C16 on C15 equatorial; C18 on C19 axial, 4.41
4: C1-P2-C4-C5 -163°; P2-C4-C5-C6 60°; C4-C5-C7-F8 -50°; C4-C5-N9-O10 -48°; C5-N9-O10-H33 -116°; N9 on C11 equatorial; C16 on C15 equatorial; C18 on C19 axial, 8.43
5: C1-P2-C4-C5 71°; P2-C4-C5-C6 -87°; C4-C5-C7-F8 56°; C4-C5-N9-O10 54°; C5-N9-O10-H33 -100°; N9 on C11 equatorial; C16 on C15 equatorial; C18 on C19 axial, 11.27